**Reaction enthalpies from bond strengths, calculated (isolated molecules, 298.15 K, bond dissociation enthalpies in kJ/mol, machine-learned potential, ±1.9 kJ/mol)**

Oc1nc(F)co1 + F (hydrogen fluoride) -> FF (fluorine) + Oc1ncco1: ΔH 452.9 kJ/mol
  broken: F-C in Oc1nc(F)co1 542.3, F-H in F (hydrogen fluoride) 570.3
  formed: F-F in FF (fluorine) 160.4, C-H in Oc1ncco1 499.3

Sc1nc(Br)co1 + Cl (hydrogen chloride) -> Clc1nc(Br)co1 + S (hydrogen sulfide): ΔH 28.5 kJ/mol
  broken: C-S in Sc1nc(Br)co1 394.7, Cl-H in Cl (hydrogen chloride) 431.1
  formed: C-Cl in Clc1nc(Br)co1 416.8, S-H in S (hydrogen sulfide) 380.5

Brc1csc(Br)n1 + [H][H] (hydrogen) -> Brc1nccs1 + Br (hydrogen bromide): ΔH -67.9 kJ/mol
  broken: C-Br in Brc1csc(Br)n1 341.8, H-H in [H][H] (hydrogen) 435.4
  formed: C-H in Brc1nccs1 480.4, Br-H in Br (hydrogen bromide) 364.7